# Calculated torsional energies (isolated molecules, the rest relaxed at each angle, atoms numbered as in the SMILES, hydrogens last, ±0.4 kJ/mol)

## Fc1ccc(-c2ccco2)[nH]1

| C4-C5-C6-C7 angle (degrees) | energy (kJ/mol) |
| --- | --- |
| 0 | 0 |
| 30 | 2 |
| 60 | 9 |
| 90 | 15 |
| 120 | 12 |
| 150 | 6 |
| 180 | 4 |
| 210 | 6 |
| 240 | 12 |
| 270 | 15 |
| 300 | 9 |
| 330 | 2 |

## SCCl

| H4-S1-C2-Cl3 angle (degrees) | energy (kJ/mol) |
| --- | --- |
| 0 | 12 |
| 30 | 7 |
| 60 | 0 |
| 90 | 2 |
| 120 | 8 |
| 150 | 10 |
| 180 | 9 |
| 210 | 10 |
| 240 | 8 |
| 270 | 2 |
| 300 | 0 |
| 330 | 7 |

## SC1CCCCC1

| H8-S1-C2-C3 angle (degrees) | energy (kJ/mol) |
| --- | --- |
| 0 | 6 |
| 30 | 3 |
| 60 | 0 |
| 90 | 2 |
| 120 | 6 |
| 150 | 3 |
| 180 | 1 |
| 210 | 3 |
| 240 | 6 |
| 270 | 2 |
| 300 | 0 |
| 330 | 3 |

## CS(=O)(=O)/C=N/O

| C1-S2-C5-N6 angle (degrees) | energy (kJ/mol) |
| --- | --- |
| 0 | 0 |
| 30 | 2 |
| 60 | 6 |
| 90 | 8 |
| 120 | 9 |
| 150 | 15 |
| 180 | 20 |
| 210 | 15 |
| 240 | 9 |
| 270 | 8 |
| 300 | 6 |
| 330 | 2 |

## CC[C@@H](Br)[N+](=O)[O-]

| C1-C2-C3-Br4 angle (degrees) | energy (kJ/mol) |
| --- | --- |
| 0 | 23 |
| 30 | 15 |
| 60 | 3 |
| 90 | 8 |
| 120 | 19 |
| 150 | 9 |
| 180 | 0 |
| 210 | 11 |
| 240 | 22 |
| 270 | 11 |
| 300 | 4 |
| 330 | 13 |